# Geometry (calculated, gas phase, Å, at the energy minimum)

## c1cnc2cc3c(cc2n1)CCCC3, C12H12N2

Rotational constants (GHz): 2.016, 0.441, 0.367

26
c1cnc2cc3c(cc2n1)CCCC3
C -0.253 -1.355 1.529
H 1.833 -0.884 1.584
N -2.631 -1.749 1.272
C -1.530 -0.218 -0.204
C 1.862 2.082 -1.327
H 1.185 0.897 -2.983
C 0.838 1.757 -2.405
C -0.504 1.441 -1.758
H 2.671 0.119 -1.071
N -0.158 -2.213 2.584
C 0.900 -0.685 1.074
H 2.798 2.425 -1.767
H -1.219 1.079 -2.497
H 1.482 2.895 -0.703
C -1.273 -2.799 2.944
H -3.402 -3.081 2.624
H 0.724 2.588 -3.100
H 2.746 1.088 0.384
H -0.920 2.367 -1.351
C 2.116 0.848 -0.473
H -2.486 -0.051 -0.683
H -1.228 -3.486 3.780
C -2.509 -2.568 2.288
C 0.846 0.190 0.014
C -1.487 -1.122 0.876
C -0.400 0.437 -0.634

## c1cnc2cc3c(nc2c1)NCC3, C10H9N3

Rotational constants (GHz): 2.429, 0.561, 0.460

22
c1cnc2cc3c(nc2c1)NCC3
C 1.258 0.177 -0.371
C -2.670 -2.314 -0.770
H 2.268 2.872 -0.482
C 0.605 0.895 0.682
H 2.965 0.845 -1.552
C 2.541 2.078 0.219
H 3.464 2.356 0.721
H -4.309 -1.854 0.555
C -0.752 -1.087 -0.562
H 0.991 -1.403 -1.806
H -3.039 -0.018 1.705
N 1.471 1.838 1.189
C -1.293 -0.311 0.493
C 2.648 0.731 -0.518
N -1.440 -2.076 -1.184
C -2.608 -0.599 0.901
N -0.607 0.700 1.119
C -3.297 -1.603 0.269
H 1.061 2.615 1.679
H 3.361 0.080 -0.010
C 0.580 -0.814 -0.998
H -3.200 -3.109 -1.280

## c1cnc2cc3cccc(SCc4c[nH]nn4)c3cc2c1, C16H12N4S

Rotational constants (GHz): 0.423, 0.290, 0.205

33
c1cnc2cc3cccc(SCc4c[nH]nn4)c3cc2c1
C -1.996 -2.390 -1.525
C -3.223 -0.228 0.993
C 0.473 1.610 1.800
H 4.483 2.870 0.475
H -3.668 0.134 3.081
C 1.131 1.320 -0.522
N 0.332 -2.137 -2.371
H -4.167 -0.717 0.797
C -0.766 1.024 1.528
C -1.739 0.857 2.558
C 3.337 2.017 -1.160
H 2.329 -2.283 -0.054
H 4.135 2.145 -1.877
C -1.063 0.569 0.200
N 1.484 -2.295 -0.595
H 1.949 1.125 -2.522
H -2.248 -2.856 -2.476
H -0.328 0.422 -1.810
C -2.323 -0.089 -0.031
H 0.710 1.956 2.797
H -1.505 1.215 3.551
C 1.434 1.755 0.803
C -0.110 0.752 -0.803
C 3.534 2.429 0.191
H -0.056 -2.640 0.843
C 2.143 1.467 -1.514
C -0.526 -2.373 -1.337
N 1.550 -2.090 -1.918
S -2.742 -0.721 -1.633
C 0.212 -2.479 -0.185
C -2.934 0.255 2.297
N 2.646 2.312 1.141
H -2.487 -2.936 -0.723

## c1cnc2ccc(SC[C@@]34CCC[C@@H]3CC4)cc2c1, C17H19NS

Rotational constants (GHz): 0.645, 0.221, 0.206

38
c1cnc2ccc(SC[C@@]34CCC[C@@H]3CC4)cc2c1
H -2.753 -1.338 2.622
H -3.755 0.068 2.236
C 3.309 -0.004 -3.646
H -2.469 3.138 0.020
C -2.884 -0.510 1.926
N 3.044 -2.121 -2.523
H -0.344 -1.171 2.619
C 2.875 0.688 -2.548
S 1.151 0.685 2.360
H 1.930 1.682 -0.194
C -2.515 2.094 0.326
C -1.563 -0.114 0.216
H -0.756 1.590 -0.821
C -1.866 1.843 1.689
H -3.568 1.806 0.349
H 2.807 1.768 -2.553
H 2.356 -3.261 -0.315
H -2.748 -1.998 0.274
H -0.712 0.184 3.673
C 2.254 -2.186 -0.273
C 3.376 -1.414 -3.579
H 3.599 0.504 -4.553
C -1.598 0.338 1.721
H -0.707 -0.709 -0.093
H -3.708 -0.577 -0.147
H 3.719 -1.974 -4.441
H -0.916 2.380 1.741
H -2.484 2.164 2.529
C 1.817 -1.550 0.857
C 2.509 -0.029 -1.387
C -1.737 1.158 -0.605
C -2.859 -0.929 0.438
C 2.033 0.605 -0.213
C 2.610 -1.441 -1.425
C 1.686 -0.137 0.890
C -0.469 -0.087 2.643
H 1.573 -2.122 1.742
H -2.241 0.977 -1.555

## c1cnc2ccc3c(c2c1)CC3, C11H9N

Rotational constants (GHz): 2.088, 0.816, 0.591

21
c1cnc2ccc3c(c2c1)CC3
C -0.394 0.516 -2.853
H -2.492 -1.579 -1.614
H -0.030 -0.127 -3.653
C 0.419 -0.587 3.171
H 2.062 1.408 0.972
H 0.650 2.277 -1.909
C -0.797 -0.195 -1.574
C -1.714 -1.110 -1.028
C -0.559 -0.786 1.109
C 0.363 0.139 0.541
H -2.237 -2.078 0.817
C 0.738 1.195 -1.997
C -1.576 -1.388 0.313
C 1.349 0.703 1.379
C 1.377 0.339 2.698
C 0.188 0.397 -0.831
H 2.112 0.742 3.379
H 1.751 0.941 -2.305
H 0.433 -0.881 4.214
H -1.131 1.208 -3.256
N -0.515 -1.135 2.427

## c1cnc2ccc3c(c2c1)CC[C@@H](CCc1cnncn1)CC3, C19H20N4

Rotational constants (GHz): 0.625, 0.118, 0.109

43
c1cnc2ccc3c(c2c1)CC[C@@H](CCc1cnncn1)CC3
C 0.622 0.540 0.266
H -1.512 2.524 2.135
H -0.554 3.025 0.757
H 1.546 2.572 1.975
C -0.642 0.893 1.048
C -2.209 -1.252 -2.695
C -2.220 -0.698 -0.242
N 0.713 -0.116 5.709
H 1.703 -1.210 -0.356
C 0.605 2.622 2.517
C -1.939 0.724 0.257
H -1.041 2.436 4.744
N -0.241 0.822 5.706
H 2.347 -0.873 4.753
H 0.260 -1.562 0.544
H -2.138 -1.692 -4.796
C 1.988 -1.466 -2.879
H -3.288 -0.799 -0.437
H 0.498 3.636 2.907
H 3.616 -1.785 -4.225
N 1.626 0.737 3.671
C -1.587 -1.530 -3.881
C -0.258 1.690 4.709
C 0.666 -0.910 -0.236
N 0.388 -1.871 -5.147
C -0.584 2.321 1.593
C -0.096 -1.133 -1.515
C 1.586 -0.107 4.713
C 0.677 1.662 3.662
C -1.475 -1.049 -1.503
C -0.178 -1.606 -3.934
H -2.764 1.031 0.905
C 0.577 -1.400 -2.747
H -1.981 -1.410 0.554
H 0.735 1.223 -0.582
H -1.939 1.409 -0.597
H 1.482 0.692 0.920
C 2.545 -1.730 -4.101
H -3.289 -1.186 -2.656
H 2.123 -2.144 -6.183
H 2.629 -1.303 -2.026
C 1.697 -1.931 -5.210
H -0.695 0.204 1.901